A relaxed molecule: calculated positions (Å); atoms in no particular order

atom x y z
H1 -2.367 0.800 -0.528
H2 -2.212 0.157 -2.193
O3 -0.759 -1.752 -1.372
H4 1.787 -0.666 -0.509
H5 1.821 -1.386 1.113
H6 -0.626 -1.177 1.268
H7 1.658 0.859 2.145
C8 -0.152 -0.518 0.536
O9 -0.106 0.845 1.002
C10 1.381 -0.610 0.496
C11 -0.868 -0.697 -0.786
C12 1.337 0.797 1.106
C13 -1.678 0.456 -1.298
H14 -1.017 1.297 -1.511
H15 1.803 1.594 0.529

Bonds of each atom but hydrogen, with their lengths:
O3: C11 1.212
C8: H6 1.093, O9 1.441, C10 1.536, C11 1.514
O9: C8 1.441, C12 1.448
C10: H4 1.085, H5 1.085, C8 1.536, C12 1.534
C11: O3 1.212, C8 1.514, C13 1.499
C12: H7 1.089, O9 1.448, C10 1.534, H15 1.089
C13: H1 1.089, H2 1.084, C11 1.499, H14 1.091

Double bond: O3=C11

SMILES: CC(=O)[C@H]1CCO1

Atoms in the order of the SMILES: C13, C11, O3, C8, C10, C12, O9